# Geometry and vibrations, calculated (isolated molecules, Å, at the energy minimum)

## CS(=O)(=O)[C@@H]1COCCC[C@@H](NN)[C@@H]1OC(F)(F)F, C9H17F3N2O4S

Frequencies (harmonic, cm-1): 14, 39, 49, 68, 77, 96, 131, 147, 152, 167, 191, 212, 222, 238, 251, 289, 301, 310, 320, 337, 347, 382, 446, 450, 470, 488, 492, 528, 554, 581, 613, 633, 663, 705, 731, 744, 835, 858, 862, 879, 903, 920, 957, 973, 973, 986, 1005, 1020, 1060, 1076, 1104, 1133, 1159, 1165, 1169, 1185, 1196, 1203, 1245, 1262, 1267, 1282, 1301, 1306, 1309, 1322, 1348, 1356, 1366, 1369, 1376, 1394, 1400, 1402, 1422, 1426, 1441, 1460, 1462, 1485, 1492, 1505, 1525, 1534, 1680, 3020, 3029, 3039, 3042, 3058, 3068, 3069, 3073, 3079, 3096, 3098, 3103, 3165, 3198, 3451, 3518, 3570
Zero-point energy: 756.5 kJ/mol
Entropy at 298.15 K (vibrations below 60 cm^-1 counted as 60): 590.7 J/(mol K)
Rotational constants (GHz): 0.391, 0.323, 0.241

36
CS(=O)(=O)[C@@H]1COCCC[C@@H](NN)[C@@H]1OC(F)(F)F
H 0.17 -0.46 -2.30
C 2.73 0.85 2.25
H 3.27 1.31 3.07
C 0.02 0.93 0.05
O 1.31 0.73 -0.58
F 2.92 1.36 -1.86
H -2.29 -0.57 0.34
H -1.33 1.46 -1.47
C 0.48 -1.27 1.33
S 1.03 1.09 2.62
H -0.09 1.98 0.29
N -2.33 0.34 -0.09
H 0.77 -2.45 -0.81
F 0.95 2.12 -2.29
H -3.85 1.35 -0.86
F 2.02 2.83 -0.58
H -3.43 0.06 -1.78
C -1.14 0.55 -0.90
O -0.55 -2.02 0.73
C 1.78 1.75 -1.31
H 2.98 1.34 1.31
H -2.21 -2.09 -1.28
H -0.46 -3.67 -0.47
C 0.08 0.19 1.38
N -3.56 0.39 -0.82
H -1.47 -0.28 -2.84
C -0.28 -2.59 -0.55
C -1.17 -1.99 -1.61
H -0.92 0.26 1.83
O 0.73 2.48 2.47
H 1.42 -1.39 0.77
O 0.77 0.42 3.87
H 0.63 -1.64 2.35
C -0.86 -0.54 -1.97
H 2.95 -0.21 2.21
H -1.07 -2.59 -2.51

## CS(=O)(=O)[C@@H]1COCCC[C@H](NN)[C@@H]1OC(F)(F)F, C9H17F3N2O4S

Frequencies (harmonic, cm-1): 24, 44, 54, 66, 76, 93, 117, 144, 157, 176, 189, 209, 219, 230, 256, 266, 290, 300, 315, 349, 377, 415, 435, 451, 460, 471, 494, 518, 535, 548, 609, 645, 654, 701, 734, 796, 812, 851, 867, 886, 906, 926, 941, 967, 971, 974, 1018, 1038, 1053, 1072, 1105, 1133, 1148, 1163, 1164, 1166, 1180, 1212, 1237, 1252, 1260, 1278, 1287, 1296, 1305, 1319, 1342, 1345, 1354, 1368, 1376, 1386, 1400, 1412, 1419, 1430, 1438, 1460, 1463, 1477, 1489, 1506, 1508, 1527, 1673, 2984, 3024, 3030, 3040, 3044, 3063, 3070, 3074, 3081, 3110, 3120, 3121, 3168, 3199, 3462, 3488, 3591
Zero-point energy: 755.1 kJ/mol
Entropy at 298.15 K (vibrations below 60 cm^-1 counted as 60): 592.6 J/(mol K)
Rotational constants (GHz): 0.391, 0.319, 0.269

36
CS(=O)(=O)[C@@H]1COCCC[C@H](NN)[C@@H]1OC(F)(F)F
F -2.53 1.87 -0.11
H 1.57 1.60 -2.73
C -0.38 0.16 -0.48
H -2.95 -0.07 1.43
N -0.00 0.45 -3.29
C 2.18 -0.38 1.67
C 0.20 -1.69 1.23
H 1.42 0.22 2.17
N 0.69 1.27 -2.34
H 0.64 -0.06 -3.88
H 1.44 -0.48 -1.41
H 2.62 1.81 -0.99
F -1.64 2.58 1.72
C 0.98 0.48 -1.14
S -2.26 -1.84 0.01
H 1.46 2.02 0.29
C 2.89 0.45 0.62
H -0.56 1.05 -3.87
C -1.37 2.09 0.51
H -2.44 -1.54 2.35
H 3.57 1.13 1.13
H -3.99 -1.52 1.47
C 1.98 1.27 -0.29
H -0.17 -1.92 -0.86
O -2.21 -3.26 0.18
O -0.66 0.97 0.69
H 2.89 -0.73 2.41
H -1.14 0.35 -1.24
H 0.00 -2.74 1.44
O 1.59 -1.52 1.05
F -0.73 3.03 -0.18
H 3.51 -0.23 0.02
O -2.94 -1.27 -1.12
C -2.97 -1.16 1.48
C -0.54 -1.29 -0.05
H -0.16 -1.09 2.08